## Molecules in contact (calculated, gas phase, best geometry found, against the relaxed molecules far apart, ±0.004 eV)

pair: interaction energy (eV) | closest contact
- N#C[C@@H](O)CCl with hydrogen cyanide (C#N): -0.273 | H···N 2.06 Å
- O=C(S)CBr with ethylene (C=C): -0.114 | H···H 2.62 Å
- ClCCCCl with methanethiol (CS): -0.160 | H···H 2.50 Å